**Geometry (calculated, gas phase, Å, at the energy minimum)**

49
C18H25F3N2O
H -1.681 -0.539 2.130
H 0.331 0.162 1.884
F 5.300 1.980 -1.962
H -4.449 -0.987 -1.928
C -3.740 -0.673 -1.162
H -1.965 -2.677 2.665
O 2.626 1.060 -2.215
C -4.081 -3.077 -0.515
C -3.191 -4.006 1.509
H -4.421 -5.099 0.126
C -1.628 0.747 -0.908
H -0.778 2.843 0.928
F 5.824 -0.056 -1.503
H 3.366 -0.724 -1.480
C -2.495 -0.094 -1.835
H -0.523 -0.909 -0.124
C 1.227 1.193 0.264
H 1.851 2.835 1.511
C -2.701 -1.711 0.900
C 4.076 0.891 -0.233
H 2.480 1.261 1.998
C 5.384 1.087 -0.957
C -3.942 -4.157 0.350
H -4.221 0.122 -0.584
F 6.340 1.525 -0.133
C -1.035 -0.020 0.268
H 4.298 0.178 0.564
H -3.076 -4.830 2.199
C -2.569 -2.793 1.773
H 3.399 1.256 -2.751
N -2.080 -0.480 1.202
H 0.931 1.886 -0.534
H -1.903 -0.908 -2.262
C 3.547 2.186 0.369
H 1.186 -0.532 -0.847
N 1.854 -0.012 -0.294
H -0.079 2.455 2.497
C -0.672 2.056 1.677
H -4.685 -3.181 -1.407
H 3.348 2.899 -0.432
C 3.005 0.238 -1.111
C -3.486 -1.844 -0.255
C 2.260 1.899 1.136
H 4.292 2.627 1.029
C -0.019 0.812 1.071
H -0.810 1.175 -1.493
H -2.811 0.535 -2.669
H -2.220 1.577 -0.518
H -1.664 1.826 2.059
SMILES: C[C@@H]([C@@H]1CCCc2ccccc2N1)[C@H]1CC[C@H](C(F)(F)F)[C@H](O)N1